# Computed enthalpies of isomers (gas phase, 298.15 K)

## C10H8N2O5 (±0.012 eV)

isomer: ΔH relative to the lowest isomer listed (eV)
- O=C(/C=C/c1ccc([N+](=O)[O-])cc1)C[N+](=O)[O-]: 0.000
- O=C(/C=C\c1ccc([N+](=O)[O-])cc1)C[N+](=O)[O-]: 0.204

## C6H7ClO2 (±0.008 eV)

- O=C[C@@H]1CC[C@@H](Cl)C1=O: 0.000
- O=C[C@@H]1CC[C@H](Cl)C1=O: 0.022

## C8H15N (±0.008 eV)

- C=C[C@@H]1CN[C@@H](CC)C1: 0.000
- C=C[C@@H]1CN[C@H](CC)C1: 0.019

## C8H8O3 (±0.02 eV)

- O=C(O)C[C@@H]1C=CC=CC1=O: 0.000
- O=C1C=C(C2CCC2)C(=O)O1: 0.410
- COC(=O)[C@@H]1C=CC=CC1=O: 0.624
- C#C[C@@H]1CC[C@@H](C(=O)O)C1=O: 1.095

## C8H8O (±0.008 eV)

- C#C/C(=C\C=O)C1CC1: 0.000
- C#C/C(=C/C=O)C1CC1: 0.018

## C15H22N2O3S (±0.013 eV)

- NS(=O)(=O)[C@@H]1C[C@@H](/C=N\O)CC[C@@H]1CCc1ccccc1: 0.000
- NS(=O)(=O)[C@@H]1C[C@@H](/C=N/O)CC[C@H]1CCc1ccccc1: 0.041
- NS(=O)(=O)[C@@H]1C[C@@H](/C=N/O)CC[C@@H]1CCc1ccccc1: 0.062
- NS(=O)(=O)[C@@H]1C[C@@H](/C=N\O)CC[C@H]1CCc1ccccc1: 0.109

## C10H8F3NO2 (±0.011 eV)

- CC(=O)c1cccc(C(F)(F)F)c1/C=N/O: 0.000
- CC(=O)c1cccc(C(F)(F)F)c1/C=N\O: 0.047

## C15H17N (±0.011 eV)

- C=C(/C=C/C(C)(C)C)c1ccc(C#N)cc1: 0.000
- C=C(/C=C\C(C)(C)C)c1ccc(C#N)cc1: 0.270